# Electron affinities of radicals, calculated (isolated molecules, 298.15 K, machine-learned potential, ±0.5 kcal/mol)

radical: anion; electron affinity (kcal/mol)
[CH2]C(=O)C(=O)c1ccc(Cl)cc1: [CH2-]C(=O)C(=O)c1ccc(Cl)cc1; 59.8
N#Cc1ccc([S])cc1: N#Cc1ccc([S-])cc1; 69.7